Calculated bonds broken and formed (gas phase, 298.15 K, bond dissociation enthalpies in kJ/mol, from a machine-learned potential, ±2 kJ/mol)

C#CC1=CC1c1ccc(F)cc1 + hydrogen chloride, Cl -> C#CC1=CC1Cl + fluorobenzene, Fc1ccccc1; broken C-C in C#CC1=CC1c1ccc(F)cc1 442.0, Cl-H in hydrogen chloride, Cl 431.1; formed C-Cl in C#CC1=CC1Cl 362.0, C-H in fluorobenzene, Fc1ccccc1 475.6; ΔH 873.1 - 837.6 = 35.5 kJ/mol